## Isomers of C4H6F3NO, computed (isolated molecules, 298.15 K, ±0.19 kcal/mol)

isomer: relative enthalpy (kcal/mol)
C/C(CC(F)(F)F)=N\O: 0.0
C/C(CC(F)(F)F)=N/O: 0.6